**Conformers (calculated, gas phase, atoms numbered as in the SMILES, hydrogens last, machine-learned potential, ±0.1 kcal/mol)**

C[C@H](c1cnon1)[C@H]1CC[C@H](OC[C@@]2(C#N)CCO2)C[C@@H](F)[C@@H]1F

conformer	shape	relative energy (kcal/mol)
1	C1-C2-C3-C4 -26°; C1-C2-C8-C9 76°; C10-C11-O12-C13 151°; C11-O12-C13-C14 -99°; O12-C13-C14-C15 -179°	0.00
2	C1-C2-C3-C4 -11°; C1-C2-C8-C9 -72°; C10-C11-O12-C13 66°; C11-O12-C13-C14 165°; O12-C13-C14-C15 -64°	0.77
3	C1-C2-C3-C4 -59°; C1-C2-C8-C9 179°; C10-C11-O12-C13 81°; C11-O12-C13-C14 -172°; O12-C13-C14-C15 56°	0.93
4	C1-C2-C3-C4 -25°; C1-C2-C8-C9 76°; C10-C11-O12-C13 153°; C11-O12-C13-C14 168°; O12-C13-C14-C15 -178°	0.97
5	C1-C2-C3-C4 -27°; C1-C2-C8-C9 77°; C10-C11-O12-C13 157°; C11-O12-C13-C14 179°; O12-C13-C14-C15 -62°	1.81

C[C@H](c1cnon1)[C@H]1CC[C@@H](OC[C@]2(C#N)CCO2)C[C@H](F)[C@H]1F

conformer	shape	relative energy (kcal/mol)
1	C1-C2-C3-C4 -61°; C1-C2-C8-C9 -172°; C10-C11-O12-C13 -150°; C11-O12-C13-C14 95°; O12-C13-C14-C15 178°	0.00
2	C1-C2-C3-C4 -57°; C1-C2-C8-C9 62°; C10-C11-O12-C13 -76°; C11-O12-C13-C14 140°; O12-C13-C14-C15 171°	0.25
3	C1-C2-C3-C4 80°; C1-C2-C8-C9 -174°; C10-C11-O12-C13 -81°; C11-O12-C13-C14 167°; O12-C13-C14-C15 -57°	0.78
4	C1-C2-C3-C4 -43°; C1-C2-C8-C9 -53°; C10-C11-O12-C13 -168°; C11-O12-C13-C14 165°; O12-C13-C14-C15 174°	0.86
5	C1-C2-C3-C4 94°; C1-C2-C8-C9 -174°; C10-C11-O12-C13 -152°; C11-O12-C13-C14 97°; O12-C13-C14-C15 175°	1.71